Computed conformers of CC(=O)N/C=C/C=C/C=C/O (gas phase, atoms numbered as in the SMILES, hydrogens last, from a machine-learned potential, ±0.4 kJ/mol)

conformer	shape	relative energy (kJ/mol)
1	C1-C2-N4-C5 179°; C2-N4-C5-C6 -180°; C5-C6-C7-C8 180°; C7-C8-C9-C10 -180°; C9-C10-O11-H22 0°	0.0
2	C1-C2-N4-C5 -179°; C2-N4-C5-C6 180°; C5-C6-C7-C8 -180°; C7-C8-C9-C10 -180°; C9-C10-O11-H22 -180°	4.5
3	C1-C2-N4-C5 0°; C2-N4-C5-C6 180°; C5-C6-C7-C8 180°; C7-C8-C9-C10 180°; C9-C10-O11-H22 0°	5.6
4	C1-C2-N4-C5 178°; C2-N4-C5-C6 1°; C5-C6-C7-C8 -179°; C7-C8-C9-C10 -180°; C9-C10-O11-H22 0°	8.2
5	C1-C2-N4-C5 0°; C2-N4-C5-C6 -180°; C5-C6-C7-C8 180°; C7-C8-C9-C10 180°; C9-C10-O11-H22 180°	9.5